Calculated positions (pm), a relaxed molecule. Atoms in the order of the SMILES, hydrogens last

atom,x (pm),y (pm),z (pm)
C1,-371.5,-291.1,-292.1
C2,-295.5,-347.2,-174.7
O3,-325.7,-451.8,-121.2
N4,-190.2,-270.2,-131.3
C5,-111.8,-306.2,-22.2
C6,-8.6,-234.5,25.2
C7,39.2,-108.6,-28.5
C8,140.9,-38.6,23.8
C9,189.6,92.3,-30.2
C10,176.5,204.9,69.9
C11,286.3,283.3,104.4
C12,273.3,387.9,195.3
C13,149.8,415.1,253.0
C14,39.7,336.9,219.7
C15,53.1,232.4,129.1
H16,-470.6,-261.7,-258.1
H17,-322.8,-205.2,-337.8
H18,-383.6,-369.6,-366.3
H19,-170.4,-185.0,-180.5
H20,-142.5,-399.4,22.4
H21,43.4,-274.6,111.2
H22,-9.7,-67.5,-116.5
H23,191.0,-76.5,112.3
H24,294.5,83.7,-59.3
H25,133.3,116.8,-120.5
H26,382.6,262.4,59.7
H27,359.5,447.8,221.0
H28,139.5,496.5,323.4
H29,-56.7,357.2,264.4
H30,-32.5,170.9,104.4

SMILES: CC(=O)N/C=C\C=C\Cc1ccccc1